Bonds broken and formed (calculated, gas phase, 298.15 K, bond dissociation enthalpies in kcal/mol, ±0.5 kcal/mol)

COc1csc(Br)n1 + OO (hydrogen peroxide) → Oc1csc(Br)n1 + COO (methyl hydroperoxide)
Broken: C-O in COc1csc(Br)n1 105.1, O-O in OO (hydrogen peroxide) 50.1
Formed: C-O in Oc1csc(Br)n1 115.5, O-O in COO (methyl hydroperoxide) 44.1
ΔH = 155.2 - 159.6 = -4.4 kcal/mol

C[Si](C)(C)C(O)CCF + BrBr (bromine) → C[Si](C)(C)C(O)CBr + FCBr
Broken: C-C in C[Si](C)(C)C(O)CCF 89.7, Br-Br in BrBr (bromine) 46.0
Formed: C-Br in C[Si](C)(C)C(O)CBr 70.8, C-Br in FCBr 69.8
ΔH = 135.7 - 140.6 = -4.9 kcal/mol